## Conformers, computed (isolated molecules, atoms numbered as in the SMILES, hydrogens last, ±0.1 kcal/mol)

### O=C1CC[C@@H]([N+](=O)[O-])C[C@@H]1Cl

conformer,shape,ΔE (kcal/mol)
1,C4-C5-N6-O7 65°,0.00
2,C4-C5-N6-O7 -61°,0.95
3,C4-C5-N6-O7 54°,2.98
4,C4-C5-N6-O7 78°,4.17

### O=C1CC[C@@H]([N+](=O)[O-])C[C@H]1Cl

conformer,shape,ΔE (kcal/mol)
1,C4-C5-N6-O7 -179°,0.00
2,C4-C5-N6-O7 60°,0.60
3,C4-C5-N6-O7 79°,3.29
4,C4-C5-N6-O7 45°,3.44

### CO/C(CC1CC1)=N/CCC#N

conformer,shape,ΔE (kcal/mol)
1,C1-O2-C3-C4 -175°; O2-C3-C4-C5 93°; C3-C4-C5-C6 -151°; C3-N8-C9-C10 128°; N8-C9-C10-C11 -66°,0.00
2,C1-O2-C3-C4 178°; O2-C3-C4-C5 -96°; C3-C4-C5-C6 79°; C3-N8-C9-C10 112°; N8-C9-C10-C11 -67°,0.30
3,C1-O2-C3-C4 -177°; O2-C3-C4-C5 88°; C3-C4-C5-C6 94°; C3-N8-C9-C10 111°; N8-C9-C10-C11 -179°,0.79
4,C1-O2-C3-C4 -177°; O2-C3-C4-C5 97°; C3-C4-C5-C6 -149°; C3-N8-C9-C10 125°; N8-C9-C10-C11 179°,0.97
5,C1-O2-C3-C4 -177°; O2-C3-C4-C5 93°; C3-C4-C5-C6 -151°; C3-N8-C9-C10 140°; N8-C9-C10-C11 179°,1.03

### CO/C(CC1CC1)=N\CCC#N

conformer,shape,ΔE (kcal/mol)
1,C1-O2-C3-C4 -27°; O2-C3-C4-C5 -172°; C3-C4-C5-C6 159°; C3-N8-C9-C10 -97°; N8-C9-C10-C11 61°,0.00
2,C1-O2-C3-C4 23°; O2-C3-C4-C5 76°; C3-C4-C5-C6 -21°; C3-N8-C9-C10 96°; N8-C9-C10-C11 -62°,0.10
3,C1-O2-C3-C4 7°; O2-C3-C4-C5 83°; C3-C4-C5-C6 -16°; C3-N8-C9-C10 -179°; N8-C9-C10-C11 -180°,0.49
4,C1-O2-C3-C4 2°; O2-C3-C4-C5 -177°; C3-C4-C5-C6 89°; C3-N8-C9-C10 180°; N8-C9-C10-C11 179°,0.56
5,C1-O2-C3-C4 1°; O2-C3-C4-C5 177°; C3-C4-C5-C6 -87°; C3-N8-C9-C10 172°; N8-C9-C10-C11 -65°,0.85

### O=C(O)CC(=O)C(=O)COc1ccccc1

conformer,shape,ΔE (kcal/mol)
1,O1-C2-O3-H17 0°; O1-C2-C4-C5 -6°; C2-C4-C5-O6 118°; C4-C5-C7-O8 -25°; C5-C7-C9-O10 180°,0.00
2,O1-C2-O3-H17 0°; O1-C2-C4-C5 -3°; C2-C4-C5-O6 118°; C4-C5-C7-O8 -30°; C5-C7-C9-O10 173°,1.03
3,O1-C2-O3-H17 0°; O1-C2-C4-C5 11°; C2-C4-C5-O6 -117°; C4-C5-C7-O8 17°; C5-C7-C9-O10 -177°,1.46
4,O1-C2-O3-H17 3°; O1-C2-C4-C5 -154°; C2-C4-C5-O6 -129°; C4-C5-C7-O8 26°; C5-C7-C9-O10 58°,2.19
5,O1-C2-O3-H17 -2°; O1-C2-C4-C5 158°; C2-C4-C5-O6 122°; C4-C5-C7-O8 -7°; C5-C7-C9-O10 179°,2.48

### C[C@@](CO)(CCN)n1nc(CCOCN)nc1O

conformer,shape,ΔE (kcal/mol)
1,C1-C2-C3-O4 171°; C2-C3-O4-H24 66°; C1-C2-C5-C6 38°; C2-C5-C6-N7 65°; C5-C6-N7-H29 60°; hydrogen bond O4-H···N9 1.99 Å; hydrogen bond O18-H···N7 1.70 Å,0.00
2,C1-C2-C3-O4 -69°; C2-C3-O4-H24 -85°; C1-C2-C5-C6 154°; C2-C5-C6-N7 61°; C5-C6-N7-H29 179°; hydrogen bond O18-H···N7 1.77 Å,1.68
3,C1-C2-C3-O4 174°; C2-C3-O4-H24 67°; C1-C2-C5-C6 -66°; C2-C5-C6-N7 177°; C5-C6-N7-H29 65°; hydrogen bond O4-H···N9 2.06 Å,1.78
4,C1-C2-C3-O4 173°; C2-C3-O4-H24 168°; C1-C2-C5-C6 52°; C2-C5-C6-N7 65°; C5-C6-N7-H29 54°; hydrogen bond O18-H···O4 1.71 Å,3.13
5,C1-C2-C3-O4 45°; C2-C3-O4-H24 39°; C1-C2-C5-C6 -92°; C2-C5-C6-N7 59°; C5-C6-N7-H29 56°; hydrogen bond O4-H···N7 1.88 Å,4.30